**Isomers, computed (isolated molecules, 298.15 K)**

C7H9F3O (±0.2 kcal/mol):

| isomer | relative enthalpy (kcal/mol) |
| --- | --- |
| C=C(/C=C/CC)OC(F)(F)F | 0.0 |
| C=C(/C=C\CC)OC(F)(F)F | 3.4 |

C6H11NO3 (±0.2 kcal/mol):

| isomer | relative enthalpy (kcal/mol) |
| --- | --- |
| COC/C=N/CC(=O)OC | 0.0 |
| COC/C=N\CC(=O)OC | 2.5 |

C9H16O3 (±0.5 kcal/mol):

| isomer | relative enthalpy (kcal/mol) |
| --- | --- |
| CC(C)(C)C[C@H](CC=O)C(=O)O | 0.0 |
| CC(C)(C)[C@H](CC=O)CC(=O)O | 1.6 |
| CC(=O)O[C@H](C=O)CC(C)(C)C | 7.5 |
| CC(=O)OC[C@H](C=O)C(C)(C)C | 8.9 |
| O=C(O)CC[C@H](CO)C1CCC1 | 16.9 |
| CC(=O)O[C@H](CO)CC1CCC1 | 24.5 |
| CC(=O)OC[C@H](CO)C1CCC1 | 26.0 |
| COC[C@H](CC=O)CCC(C)=O | 30.6 |

C5H7NO3S (±0.2 kcal/mol):

| isomer | relative enthalpy (kcal/mol) |
| --- | --- |
| CS[C@H]1NC(=O)[C@@H]1C(=O)O | 0.0 |
| CS[C@H]1NC(=O)[C@H]1C(=O)O | 2.0 |

C5H6N2O3 (±0.5 kcal/mol):

| isomer | relative enthalpy (kcal/mol) |
| --- | --- |
| CC(=O)Nc1nc(O)co1 | 0.0 |
| CC(=O)Oc1coc(N)n1 | 0.4 |
| CCc1nc([N+](=O)[O-])co1 | 72.8 |

C19H29O2PSi (±0.3 kcal/mol):

| isomer | relative enthalpy (kcal/mol) |
| --- | --- |
| C[C@H](O[C@@H](COc1cccc2ccccc12)[Si](C)(C)C)P(C)C | 0.0 |
| C[C@H](O[C@H](COc1cccc2ccccc12)[Si](C)(C)C)P(C)C | 2.0 |